Conformers, calculated (isolated molecules, atoms numbered as in the SMILES, hydrogens last, machine-learned potential, ±0.4 kJ/mol)

C[C@@H]1C[C@H]2CCC[C@@H](OC(F)(F)F)C[C@@H]2O1

conformer: shape, relative energy (kJ/mol)
1: C7-C8-O9-C10 -102°; C8-O9-C10-F11 -64°, 0.0
2: C7-C8-O9-C10 -102°; C8-O9-C10-F11 57°, 0.3
3: C7-C8-O9-C10 -78°; C8-O9-C10-F11 -171°, 2.7
4: C7-C8-O9-C10 -168°; C8-O9-C10-F11 40°, 5.1
5: C7-C8-O9-C10 45°; C8-O9-C10-F11 -84°, 15.2

C[C@@H]1C[C@@H]2CCC[C@@H]21

1: differs in other angles, 0.0
2: differs in other angles, 9.6

C[C@@H]1C[C@H]2CCC[C@H]21

1: differs in other angles, 0.0
2: differs in other angles, 9.8

C[C@@H]1C[C@@H]2CCC[C@@H]2C[C@H]1/N=C\c1ncccc1CO

1: C9-C10-N11-C12 -107°; N11-C12-C13-N14 60°; C17-C18-C19-O20 -16°; C18-C19-O20-H44 -72°; C1 on C2 equatorial; C5 on C4 equatorial; C7 on C8 axial; N11 on C10 equatorial, 0.0
2: C9-C10-N11-C12 -128°; N11-C12-C13-N14 -115°; C17-C18-C19-O20 -136°; C18-C19-O20-H44 -75°; C1 on C2 equatorial; C5 on C4 equatorial; C7 on C8 axial; N11 on C10 equatorial, 0.1
3: C9-C10-N11-C12 -91°; N11-C12-C13-N14 105°; C17-C18-C19-O20 -48°; C18-C19-O20-H44 -66°; C1 on C2 equatorial; C5 on C4 equatorial; C7 on C8 axial; N11 on C10 equatorial, 0.7
4: C9-C10-N11-C12 -89°; N11-C12-C13-N14 102°; C17-C18-C19-O20 138°; C18-C19-O20-H44 83°; C1 on C2 equatorial; C5 on C4 equatorial; C7 on C8 axial; N11 on C10 equatorial, 2.3

C[C@@H]1C[C@@H]2CCC[C@H]2C[C@H]1/N=C\c1ncccc1CO

1: C9-C10-N11-C12 -105°; N11-C12-C13-N14 54°; C17-C18-C19-O20 0°; C18-C19-O20-H44 -179°; C1 on C2 equatorial; C5 on C4 equatorial; C7 on C8 equatorial; N11 on C10 equatorial, 0.0
2: C9-C10-N11-C12 -104°; N11-C12-C13-N14 48°; C17-C18-C19-O20 -4°; C18-C19-O20-H44 -180°; C1 on C2 equatorial; C5 on C4 equatorial; C7 on C8 equatorial; N11 on C10 equatorial, 0.2
3: C9-C10-N11-C12 -106°; N11-C12-C13-N14 52°; C17-C18-C19-O20 107°; C18-C19-O20-H44 -56°; C1 on C2 equatorial; C5 on C4 equatorial; C7 on C8 equatorial; N11 on C10 equatorial, 0.7
4: C9-C10-N11-C12 -106°; N11-C12-C13-N14 56°; C17-C18-C19-O20 107°; C18-C19-O20-H44 -57°; C1 on C2 equatorial; C5 on C4 equatorial; C7 on C8 equatorial; N11 on C10 equatorial, 0.8
5: C9-C10-N11-C12 -96°; N11-C12-C13-N14 88°; C17-C18-C19-O20 -38°; C18-C19-O20-H44 -68°; C1 on C2 equatorial; C5 on C4 equatorial; C7 on C8 equatorial; N11 on C10 equatorial, 2.6

C[C@@H]1C[C@@H]2CCC[C@H]2CCN1

1: differs in other angles, 0.0
2: differs in other angles, 5.2